Computed geometry and vibrations (gas phase, Å, at the energy minimum):

C=C/C=C/N(C)Cc1ccc(F)cc1, C12H14FN

28
C=C/C=C/N(C)Cc1ccc(F)cc1 C12H14FN
C 1.6969 0.6294 -4.4813
C 1.3738 -0.2045 -3.4831
C 1.5226 0.0945 -2.0746
C 1.1728 -0.7980 -1.1239
N 1.3465 -0.6715 0.2349
C 1.8476 0.5867 0.7371
C 0.4315 -1.3831 1.1084
C -0.8139 -0.6033 1.4697
C -1.5965 -0.0078 0.4781
C -2.7327 0.7196 0.8078
C -3.0772 0.8405 2.1431
F -4.1751 1.5437 2.4673
C -2.3286 0.2678 3.1522
C -1.1898 -0.4517 2.8012
H 1.5580 0.3472 -5.5139
H 2.1092 1.6095 -4.2811
H 0.9664 -1.1804 -3.7284
H 1.9341 1.0588 -1.8055
H 0.7392 -1.7465 -1.4230
H 1.9996 0.5018 1.8112
H 2.8030 0.8120 0.2656
H 1.1589 1.4179 0.5471
H 0.1640 -2.3167 0.6110
H 0.9608 -1.6453 2.0267
H -1.3094 -0.1001 -0.5609
H -3.3456 1.1884 0.0524
H -2.6296 0.3912 4.1817
H -0.5867 -0.9003 3.5802

Harmonic vibrations (cm^-1): 1, 36, 69, 116, 131, 164, 170, 208, 242, 290, 335, 344, 373, 409, 422, 431, 483, 507, 542, 609, 647, 665, 715, 770, 832, 835, 842, 857, 886, 890, 947, 953, 967, 981, 994, 1023, 1034, 1102, 1115, 1148, 1178, 1186, 1221, 1225, 1254, 1266, 1315, 1317, 1323, 1327, 1358, 1382, 1415, 1449, 1456, 1470, 1487, 1493, 1522, 1552, 1645, 1654, 1658, 1696, 2994, 3035, 3084, 3084, 3129, 3136, 3148, 3151, 3176, 3179, 3186, 3215, 3216, 3242
Zero-point energy: 609.6 kJ/mol
Entropy at 298.15 K (vibrations below 60 cm^-1 counted as 60): 483.7 J/(mol K)
Rotational constants (GHz): 1.297, 0.312, 0.271

Br[N@]1C[C@H]1Cc1ccccc1, C9H10BrN

21
Br[N@]1C[C@H]1Cc1ccccc1 C9H10BrN
Br -0.5124 -3.5321 -0.9026
N -1.5379 -1.9772 -0.5440
C -2.3291 -1.5436 -1.7178
C -1.1026 -0.8116 -1.3400
C -1.1500 0.5000 -0.6003
C 0.0815 0.7099 0.2403
C 0.2841 -0.0554 1.3907
C 1.4370 0.1030 2.1493
C 2.4041 1.0288 1.7688
C 2.2111 1.7942 0.6255
C 1.0554 1.6330 -0.1334
H -3.2981 -1.1458 -1.4486
H -2.2995 -2.1717 -2.5957
H -0.2343 -0.9707 -1.9667
H -2.0447 0.5097 0.0248
H -1.2486 1.3082 -1.3277
H -0.4633 -0.7820 1.6807
H 1.5811 -0.4964 3.0373
H 3.3011 1.1515 2.3590
H 2.9568 2.5160 0.3236
H 0.9083 2.2319 -1.0233

Harmonic vibrations (cm^-1): 21, 45, 81, 161, 248, 271, 298, 368, 396, 411, 502, 546, 617, 628, 712, 755, 790, 819, 861, 874, 926, 938, 951, 990, 1007, 1019, 1051, 1063, 1096, 1115, 1126, 1150, 1173, 1200, 1229, 1237, 1249, 1320, 1338, 1366, 1427, 1477, 1489, 1496, 1534, 1633, 1654, 3041, 3090, 3132, 3162, 3169, 3180, 3188, 3197, 3207, 3232
Zero-point energy: 444.1 kJ/mol
Entropy at 298.15 K (vibrations below 60 cm^-1 counted as 60): 423.9 J/(mol K)
Rotational constants (GHz): 1.549, 0.411, 0.354